Reaction enthalpies from bond strengths (computed, isolated molecules, 298.15 K, bond dissociation enthalpies in kcal/mol, ±0.5 kcal/mol)

CCCCc1cccs1 + chlorine, ClCl → chloroethane, CCCl + ClCCc1cccs1: ΔH -22.6 kcal/mol
  broken: C-C in CCCCc1cccs1 89.3, Cl-Cl in chlorine, ClCl 57.8
  formed: C-Cl in chloroethane, CCCl 84.7, C-Cl in ClCCc1cccs1 85.0